Enthalpies of isomers, computed (isolated molecules, 298.15 K):

**C5H9FN2O (±0.008 eV)**

| isomer | ΔH relative to the lowest isomer listed (eV) |
| --- | --- |
| NC[C@@H]1C(=O)N[C@H]1CF | 0.000 |
| NC[C@@H]1C(=O)N[C@@H]1CF | 0.035 |

**C10H18ClNOSSi (±0.011 eV)**

| isomer | ΔH relative to the lowest isomer listed (eV) |
| --- | --- |
| CSC[Si](C)(C)[C@@H]1[C@H](CCl)CO[C@@H]1C#N | 0.090 |
| CSC[Si](C)(C)[C@@H]1[C@@H](CCl)CO[C@H]1C#N | 0.019 |
| CSC[Si](C)(C)[C@@H]1[C@@H](CCl)CO[C@@H]1C#N | 0.000 |
| CSC[Si](C)(C)[C@@H]1[C@H](CCl)CO[C@H]1C#N | 0.080 |

**C7H13NO2S (±0.02 eV)**

| isomer | ΔH relative to the lowest isomer listed (eV) |
| --- | --- |
| C[S@@](=O)CC(=N)OCC1CC1 | 2.861 |
| CO/C(C[C@@H]1CO1)=N/CSC | 2.918 |
| CS[C@@H](O)/C=C\C(=O)N(C)C | 1.549 |
| O=C[C@@H](O)[C@H]1CCCNCS1 | 1.657 |
| CSCC(=O)/C=C(\O)N(C)C | 1.091 |
| CS(=O)(=O)[C@@H]1N[C@H]1C1CCC1 | 3.070 |
| CN(C)/C=C/[C@@H](C=O)[S@@](C)=O | 2.930 |
| NC(=O)[C@@H]1CC[C@@H](S)C[C@@H]1O | 0.000 |

**C8H10O (±0.008 eV)**

| isomer | ΔH relative to the lowest isomer listed (eV) |
| --- | --- |
| C#CC/C(=C/O)C1CC1 | 0.000 |
| C#CC/C(=C\O)C1CC1 | 0.014 |

**C5H5FO (±0.014 eV)**

| isomer | ΔH relative to the lowest isomer listed (eV) |
| --- | --- |
| O=CC1=C[C@@H](F)C1 | 0.673 |
| C#CC[C@@H]1O[C@@H]1F | 1.725 |
| CC(=O)C1=C[C@@H]1F | 1.316 |
| FC1C=COC=C1 | 0.000 |
| CC(=O)CC#CF | 1.465 |
| O=C[C@@H]1C=C(F)C1 | 0.721 |

**C6H7NO2 (±0.018 eV)**

| isomer | ΔH relative to the lowest isomer listed (eV) |
| --- | --- |
| C#C[C@@H]1N[C@H]1C(=O)OC | 1.907 |
| CC#C[C@@H]1C(=O)N[C@@H]1O | 0.996 |
| COn1ccc(=O)cc1 | 1.553 |
| O/N=C\Cc1ccco1 | 1.481 |
| CC(=O)C=C=CC(N)=O | 0.153 |
| N#CCO/C=C/[C@@H]1CO1 | 1.925 |
| NCc1cc(=O)cco1 | 0.000 |
| N#CCC(=O)/C=C/CO | 0.334 |

**C9H12O3 (±0.01 eV)**

| isomer | ΔH relative to the lowest isomer listed (eV) |
| --- | --- |
| O=C(O)C[C@H]1C=C[C@@H](CO)C=C1 | 0.000 |
| O=C(O)C[C@H]1C=C[C@H](CO)C=C1 | 0.062 |

**C15H20N6O2S (±0.015 eV)**

| isomer | ΔH relative to the lowest isomer listed (eV) |
| --- | --- |
| NN[C@@H]1C[C@@H](S)C[C@@H](C(=O)Nc2ccc3c(/C=N\O)[nH]nc3c2)C1 | 0.002 |
| NN[C@@H]1C[C@@H](S)C[C@H](C(=O)Nc2ccc3c(/C=N\O)[nH]nc3c2)C1 | 0.000 |
| NN[C@@H]1C[C@@H](S)C[C@H](C(=O)Nc2ccc3c(/C=N/O)[nH]nc3c2)C1 | 0.032 |
| NN[C@@H]1C[C@@H](S)C[C@@H](C(=O)Nc2ccc3c(/C=N/O)[nH]nc3c2)C1 | 0.003 |